Conformers (calculated, gas phase, atoms numbered as in the SMILES, hydrogens last, ±0.1 kcal/mol):

CO/C(C[SiH3])=N/CC=O

conformer	shape	relative energy (kcal/mol)
1	C1-O2-C3-C4 179°; O2-C3-C4-Si5 -58°; C3-N6-C7-C8 -72°; N6-C7-C8-O9 17°	0.00
2	C1-O2-C3-C4 -178°; O2-C3-C4-Si5 87°; C3-N6-C7-C8 178°; N6-C7-C8-O9 -164°	0.00
3	C1-O2-C3-C4 -177°; O2-C3-C4-Si5 87°; C3-N6-C7-C8 -180°; N6-C7-C8-O9 171°	0.01
4	C1-O2-C3-C4 178°; O2-C3-C4-Si5 -88°; C3-N6-C7-C8 78°; N6-C7-C8-O9 -15°	0.11

CO/C(C[SiH3])=N\CC=O

conformer	shape	relative energy (kcal/mol)
1	C1-O2-C3-C4 -21°; O2-C3-C4-Si5 -176°; C3-N6-C7-C8 -70°; N6-C7-C8-O9 8°	0.00
2	C1-O2-C3-C4 -3°; O2-C3-C4-Si5 180°; C3-N6-C7-C8 -176°; N6-C7-C8-O9 171°	0.25
3	C1-O2-C3-C4 -1°; O2-C3-C4-Si5 180°; C3-N6-C7-C8 -68°; N6-C7-C8-O9 177°	0.74
4	C1-O2-C3-C4 -37°; O2-C3-C4-Si5 -70°; C3-N6-C7-C8 -69°; N6-C7-C8-O9 10°	1.26
5	C1-O2-C3-C4 2°; O2-C3-C4-Si5 91°; C3-N6-C7-C8 -73°; N6-C7-C8-O9 9°	1.36

CO/C(C[SiH3])=N/CCC(C)=O

conformer	shape	relative energy (kcal/mol)
1	C1-O2-C3-C4 177°; O2-C3-C4-Si5 -85°; C3-N6-C7-C8 -176°; N6-C7-C8-C9 61°; C7-C8-C9-C10 -112°	0.00
2	C1-O2-C3-C4 179°; O2-C3-C4-Si5 -87°; C3-N6-C7-C8 178°; N6-C7-C8-C9 -63°; C7-C8-C9-C10 114°	0.02
3	C1-O2-C3-C4 177°; O2-C3-C4-Si5 -84°; C3-N6-C7-C8 -178°; N6-C7-C8-C9 -179°; C7-C8-C9-C10 180°	0.17
4	C1-O2-C3-C4 -179°; O2-C3-C4-Si5 88°; C3-N6-C7-C8 -96°; N6-C7-C8-C9 -51°; C7-C8-C9-C10 -49°	0.56
5	C1-O2-C3-C4 -176°; O2-C3-C4-Si5 87°; C3-N6-C7-C8 -100°; N6-C7-C8-C9 -176°; C7-C8-C9-C10 176°	0.73